**Computed tautomeric equilibria (gas phase, 298.15 K, ±0.03 eV)**

tautomer A                 tautomer B                 ΔH (A to B) (eV)  ΔG (A to B) (eV)  B at equilibrium (%)
CC(=O)NCSCc1ccc(F)cc1      CC(O)=NCSCc1ccc(F)cc1      0.588             0.586             <1
CC(=O)NCSCc1ccc(F)cc1      C=C(O)NCSCc1ccc(F)cc1      1.093             1.108             <1
CNC1CCC(CC(=O)c2cccnn2)C1  CNC1CCC(C=C(O)c2cccnn2)C1  0.269             0.263             <1
CC(C)(CBr)C(N)=O           CC(C)(CBr)C(=N)O           0.496             0.510             <1